**Conformers, calculated (isolated molecules, atoms numbered as in the SMILES, hydrogens last, from a machine-learned potential, ±0.1 kcal/mol)**

CC#CCC(=O)O/N=C\CC#N

conformer: shape, energy above the lowest (kcal/mol)
- 1: C3-C4-C5-O6 -145°; C4-C5-O7-N8 180°; C5-O7-N8-C9 178°; N8-C9-C10-C11 -76°, 0.00
- 2: C3-C4-C5-O6 0°; C4-C5-O7-N8 0°; C5-O7-N8-C9 180°; N8-C9-C10-C11 179°, 0.03
- 3: C3-C4-C5-O6 -152°; C4-C5-O7-N8 176°; C5-O7-N8-C9 172°; N8-C9-C10-C11 -175°, 0.03
- 4: C3-C4-C5-O6 -110°; C4-C5-O7-N8 8°; C5-O7-N8-C9 -174°; N8-C9-C10-C11 178°, 0.12

CC#CCC(=O)O/N=C/CC(C)=O

- 1: C3-C4-C5-O6 -109°; C4-C5-O7-N8 6°; C5-O7-N8-C9 -171°; N8-C9-C10-C11 -104°; C9-C10-C11-C12 82°, 0.00
- 2: C3-C4-C5-O6 -2°; C4-C5-O7-N8 179°; C5-O7-N8-C9 -179°; N8-C9-C10-C11 -127°; C9-C10-C11-C12 169°, 0.06
- 3: C3-C4-C5-O6 2°; C4-C5-O7-N8 180°; C5-O7-N8-C9 -177°; N8-C9-C10-C11 -126°; C9-C10-C11-C12 170°, 0.07
- 4: C3-C4-C5-O6 126°; C4-C5-O7-N8 -179°; C5-O7-N8-C9 -178°; N8-C9-C10-C11 127°; C9-C10-C11-C12 -171°, 0.14
- 5: C3-C4-C5-O6 -134°; C4-C5-O7-N8 177°; C5-O7-N8-C9 179°; N8-C9-C10-C11 -126°; C9-C10-C11-C12 169°, 0.18